## Calculated bonds broken and formed (gas phase, 298.15 K, bond dissociation enthalpies in kcal/mol, ±0.6 kcal/mol)

C=CCC(=O)C(=O)CC1CCC1 + water, O -> C=CCC(=O)C(=O)CO + cyclobutane, C1CCC1; broken C-C in C=CCC(=O)C(=O)CC1CCC1 83.3, O-H in water, O 118.6; formed C-O in C=CCC(=O)C(=O)CO 87.2, C-H in cyclobutane, C1CCC1 99.8; ΔH 201.9 - 187.0 = 14.9 kcal/mol

C=CCC(=O)C(=O)Cc1cccs1 + hydrogen, [H][H] -> C=CCC(=O)C=O + 2-methylthiophene, Cc1cccs1; broken C-C in C=CCC(=O)C(=O)Cc1cccs1 68.5, H-H in hydrogen, [H][H] 104.1; formed C-H in C=CCC(=O)C=O 88.3, C-H in 2-methylthiophene, Cc1cccs1 87.0; ΔH 172.6 - 175.3 = -2.7 kcal/mol

C=CCCC(=O)C(=O)CC + water, O -> vinyl alcohol, C=CO + CCC(=O)C(=O)CC; broken C-C in C=CCCC(=O)C(=O)CC 100.0, O-H in water, O 118.6; formed C-O in vinyl alcohol, C=CO 109.7, C-H in CCC(=O)C(=O)CC 101.6; ΔH 218.6 - 211.3 = 7.3 kcal/mol

C=CCCC(=O)C(C)=O + hydrogen, [H][H] -> acetaldehyde, CC=O + C=CCCC=O; broken C-C in C=CCCC(=O)C(C)=O 73.5, H-H in hydrogen, [H][H] 104.1; formed C-H in acetaldehyde, CC=O 89.1, C-H in C=CCCC=O 89.2; ΔH 177.6 - 178.3 = -0.7 kcal/mol

CC#CCC(=O)C(=O)COC(C)=O + hydrogen, [H][H] -> acetic acid, CC(=O)O + CC#CCC(=O)C(C)=O; broken O-C in CC#CCC(=O)C(=O)COC(C)=O 79.7, H-H in hydrogen, [H][H] 104.1; formed O-H in acetic acid, CC(=O)O 109.3, C-H in CC#CCC(=O)C(C)=O 95.1; ΔH 183.8 - 204.4 = -20.6 kcal/mol